# Computed heats of reaction (isolated molecules, 298.15 K, ±0.019 to 0.06 eV)

reaction,heat of reaction (eV)
CC(=O)Oc1csc(N(C)C)n1 + nitric acid (O[N+](=O)[O-]) -> CC(=O)Oc1nc(N(C)C)sc1[N+](=O)[O-] + water (O),-1.155
CC(=O)Oc1csc(N(C)C)n1 + water (O) -> acetic acid (CC(=O)O) + CN(C)c1nc(O)cs1,-0.159
CSCC(C)(C)C(=O)O + methane (C) -> acetic acid (CC(=O)O) + CSCC(C)C,0.121
CSCC(C)(C)C(=O)O + chlorine (ClCl) -> CSCC(C)(CCl)C(=O)O + hydrogen chloride (Cl),-1.207
C=C(C)CCOO + methane (C) -> isobutene (C=C(C)C) + CCOO,0.113
C=C(C)CCOO + chlorine (ClCl) -> C=C(C)CC(Cl)OO + hydrogen chloride (Cl),-1.437
O=C(NCc1cc2c(nn1)CCC2)Nc1ccc2ncccc2c1 + nitric acid (O[N+](=O)[O-]) -> O=C(NCc1nnc2c(c1[N+](=O)[O-])CCC2)Nc1ccc2ncccc2c1 + water (O),-1.065
O=C(NCc1cc2c(nn1)CCC2)Nc1ccc2ncccc2c1 + water (O) -> Nc1ccc2ncccc2c1 + O=C(O)NCc1cc2c(nn1)CCC2,0.055
C=CC(N)O + hydrogen chloride (Cl) -> CC(Cl)C(N)O,-0.870
C=CC(N)O + hydrogen bromide (Br) -> NC(O)CCBr,-0.811
O=C(O)COc1nnsc1Cl + methanol (CO) -> COC(=O)COc1nnsc1Cl + water (O),-0.232
O=C(O)COc1nnsc1Cl + chlorine (ClCl) -> O=C(O)C(Cl)Oc1nnsc1Cl + hydrogen chloride (Cl),-1.058